# Calculated geometry and vibrations (gas phase, Å, at the energy minimum)

## C[Si](C)(CC[C@@H](O)C(F)(F)F)c1ccccc1NCS(C)(=O)=O, C14H22F3NO3SSi

45
C[Si](C)(CC[C@@H](O)C(F)(F)F)c1ccccc1NCS(C)(=O)=O C14H22F3NO3SSi
H 1.323 2.125 -0.972
F -3.652 -0.708 -3.219
C -0.640 1.535 3.141
O -0.323 -1.764 -2.768
H 0.565 -2.749 -0.382
O 2.258 -0.987 -1.830
C -2.282 2.809 0.651
C -1.363 0.228 -0.741
C -1.239 0.445 -2.252
H 1.862 -3.937 0.026
F -2.720 -2.523 -3.915
F -2.832 -2.120 -1.808
H 2.703 -1.882 1.494
H 1.392 -3.644 -1.677
H -1.991 3.705 1.201
H -0.586 1.490 5.292
H 0.867 3.477 0.058
H -0.271 0.895 -2.488
C 1.494 -0.222 3.230
H -3.055 2.294 1.221
H 3.632 -0.549 0.776
N 1.491 -0.326 0.794
C 0.926 0.244 4.412
H 0.028 3.198 -1.467
H -0.762 -0.636 -0.453
C 0.474 2.703 -0.602
H -1.995 1.147 -2.610
Si -0.824 1.696 0.308
C -2.634 -1.555 -3.000
H -1.232 -0.532 -4.158
C -0.105 1.084 1.933
H -2.393 -0.020 -0.477
H 2.343 -0.888 3.285
O 4.015 -2.537 -0.999
H 1.335 -0.080 5.358
H 0.527 -1.314 -2.664
H -2.725 3.130 -0.293
C -0.145 1.124 4.376
S 2.723 -1.942 -0.848
C 2.688 -1.105 0.732
H -1.473 2.227 3.121
H 1.418 0.302 0.009
C 0.982 0.182 1.997
C 1.504 -3.202 -0.689
C -1.309 -0.820 -3.104

Harmonic vibrations (cm^-1): 22, 28, 36, 44, 57, 75, 81, 98, 110, 123, 137, 150, 151, 169, 181, 192, 199, 207, 212, 220, 232, 252, 265, 274, 282, 303, 316, 355, 370, 398, 430, 451, 468, 473, 504, 517, 526, 538, 565, 581, 598, 619, 637, 669, 688, 694, 713, 719, 733, 762, 767, 778, 790, 800, 828, 839, 859, 864, 871, 910, 947, 961, 967, 974, 994, 1001, 1055, 1065, 1084, 1137, 1144, 1152, 1163, 1169, 1181, 1184, 1207, 1218, 1232, 1280, 1287, 1294, 1298, 1301, 1319, 1322, 1334, 1339, 1350, 1357, 1368, 1396, 1449, 1458, 1458, 1461, 1466, 1470, 1473, 1477, 1478, 1483, 1492, 1515, 1552, 1619, 1642, 3005, 3012, 3021, 3027, 3031, 3046, 3064, 3077, 3096, 3099, 3107, 3110, 3117, 3117, 3170, 3173, 3182, 3184, 3198, 3209, 3585, 3708
Zero-point energy: 931 kJ/mol
Entropy at 298.15 K (vibrations below 60 cm^-1 counted as 60): 712.0 J/(mol K)
Rotational constants (GHz): 0.245, 0.170, 0.119

## C[Si](C)(CCCCn1cccc1)N1[C@@H](CCO)C[C@H]2CCOC[C@@H]21, C19H34N2O2Si

58
C[Si](C)(CCCCn1cccc1)N1[C@@H](CCO)C[C@H]2CCOC[C@@H]21 C19H34N2O2Si
H -2.462 1.653 1.575
H -3.291 1.663 -0.685
H 1.358 -0.647 0.860
C 0.624 -1.200 1.452
H 0.824 -0.272 -1.105
H 4.964 0.073 2.090
H 2.570 1.743 -1.113
H -2.030 4.959 -0.057
H 1.174 0.260 -2.734
H -1.611 -2.195 -3.163
C 2.719 -0.952 -1.821
H -1.391 -0.964 2.124
C 3.785 1.412 0.731
H 0.452 -2.151 0.944
H 3.840 2.383 1.191
C -0.483 1.009 2.084
H -4.133 -1.960 -1.839
H 1.961 -2.314 2.708
O -2.035 3.255 -1.120
Si -1.932 -1.379 -0.904
C -1.800 -3.058 -0.088
H -2.092 -3.018 0.963
H -1.246 -0.493 -3.115
O 1.860 -0.371 3.409
C -1.237 3.365 1.193
H -3.941 -0.212 -1.863
C -3.749 -1.107 -1.273
H -0.804 -3.495 -0.143
H 2.551 -0.078 2.803
H -2.194 1.490 -2.074
H 0.614 -2.631 -1.956
C -1.430 1.864 1.267
C 4.044 -0.779 0.295
C -2.276 1.858 -1.052
C 3.136 1.115 -0.447
N -1.282 -0.183 0.158
H -1.441 3.849 2.150
C -1.251 1.250 -0.111
H 0.544 1.336 1.912
H 3.315 -0.785 -2.720
H -2.486 -3.740 -0.593
H 0.474 -1.826 3.516
H -0.266 1.559 -0.496
C -2.195 3.902 0.135
H 2.802 -2.009 -1.566
C -0.681 -0.409 1.501
N 3.300 -0.219 -0.705
H -3.230 3.770 0.479
C 1.240 -1.498 2.812
C 4.366 0.205 1.204
H 4.280 -1.828 0.279
C 0.426 -1.754 -2.583
H -0.208 3.598 0.911
C -1.073 -1.435 -2.584
H 0.761 -2.021 -3.589
C 1.254 -0.589 -2.052
H -0.658 1.036 3.158
H -4.326 -1.033 -0.350

Harmonic vibrations (cm^-1): 18, 30, 39, 44, 59, 64, 78, 90, 104, 115, 127, 139, 154, 160, 167, 180, 185, 196, 212, 234, 245, 254, 263, 272, 289, 298, 348, 372, 382, 389, 412, 421, 460, 474, 482, 503, 514, 577, 616, 625, 628, 640, 664, 688, 705, 710, 715, 742, 752, 767, 775, 795, 820, 836, 838, 851, 862, 878, 883, 888, 888, 921, 932, 942, 962, 978, 987, 996, 1008, 1030, 1034, 1057, 1058, 1082, 1088, 1099, 1107, 1110, 1111, 1115, 1127, 1140, 1167, 1170, 1173, 1191, 1196, 1204, 1211, 1240, 1257, 1264, 1283, 1287, 1290, 1292, 1297, 1308, 1315, 1319, 1324, 1326, 1335, 1343, 1347, 1356, 1366, 1373, 1388, 1395, 1400, 1403, 1404, 1414, 1423, 1428, 1431, 1446, 1448, 1461, 1464, 1470, 1475, 1483, 1484, 1494, 1503, 1504, 1505, 1511, 1512, 1521, 1546, 1548, 2926, 2981, 2991, 2992, 2999, 3002, 3005, 3008, 3024, 3030, 3033, 3038, 3043, 3045, 3046, 3052, 3055, 3074, 3084, 3093, 3096, 3097, 3100, 3107, 3110, 3119, 3122, 3124, 3135, 3240, 3251, 3262, 3270, 3757
Zero-point energy: 1348 kJ/mol
Entropy at 298.15 K (vibrations below 60 cm^-1 counted as 60): 718.4 J/(mol K)
Rotational constants (GHz): 0.261, 0.187, 0.160

## C[Si](C)(CCCCn1cccc1)N1[C@@H](CCO)C[C@H]2CCOC[C@H]21, C19H34N2O2Si

58
C[Si](C)(CCCCn1cccc1)N1[C@@H](CCO)C[C@H]2CCOC[C@H]21 C19H34N2O2Si
C 0.822 -0.378 -1.887
H 0.009 -1.674 1.943
C 2.752 -1.062 -3.410
N 2.939 0.312 -3.834
H 3.027 -1.728 -4.228
H 0.202 -0.015 3.859
H 0.701 3.156 0.863
H -2.901 -1.217 2.492
H -4.358 -1.792 0.121
C -0.523 -1.876 4.553
C 1.318 -1.335 -2.968
H 3.449 -1.242 -2.593
H 1.877 2.685 -0.371
C 2.214 0.608 2.174
H 3.890 3.415 -3.482
H -2.139 -2.596 1.735
C -0.671 -0.645 3.686
C 2.341 0.891 -4.920
H -4.754 -0.012 1.786
O -1.702 -2.668 4.449
H 1.751 0.303 -5.602
H 0.159 2.537 -0.697
H 4.157 1.020 -2.240
H 0.883 0.643 -2.273
H -0.238 -0.579 -1.716
N -0.589 0.278 1.373
H 1.964 1.295 2.983
Si 0.978 0.701 0.777
C 2.648 2.232 -4.921
H -2.336 2.481 1.239
C 0.916 2.428 0.080
C -2.742 1.470 1.259
C -2.415 -0.878 0.404
O -4.004 1.511 0.621
H -5.643 0.380 0.308
C 1.581 -0.478 -0.562
C 3.461 2.476 -3.784
H 0.351 -2.452 4.227
H 0.664 -1.264 -3.840
C -3.879 -0.821 -0.026
H -0.359 -1.573 5.590
C -0.774 -0.943 2.191
C 3.615 1.274 -3.134
C -2.141 -1.509 1.766
H 2.334 2.949 -5.660
H -1.839 -1.423 -0.350
C -1.785 0.507 0.561
H 2.282 -0.398 2.593
H -2.861 1.172 2.309
H -1.547 -0.075 4.002
H 3.206 0.874 1.803
H -1.531 0.933 -0.413
C -4.647 0.252 0.727
H 1.527 -1.504 -0.179
H -3.932 -0.589 -1.092
H 1.261 -2.367 -2.611
H -1.613 -3.418 5.040
H 2.646 -0.273 -0.719

Harmonic vibrations (cm^-1): 11, 15, 25, 35, 40, 52, 57, 84, 94, 108, 112, 118, 141, 153, 166, 186, 195, 201, 206, 216, 234, 244, 265, 276, 291, 314, 338, 349, 372, 379, 396, 410, 465, 486, 498, 514, 523, 590, 624, 632, 643, 650, 654, 683, 688, 700, 707, 733, 761, 786, 796, 811, 824, 832, 843, 857, 858, 878, 879, 880, 888, 908, 930, 946, 956, 962, 978, 990, 999, 1011, 1037, 1046, 1063, 1069, 1076, 1088, 1094, 1095, 1105, 1109, 1126, 1140, 1148, 1160, 1164, 1169, 1178, 1201, 1230, 1231, 1244, 1261, 1269, 1283, 1286, 1289, 1293, 1305, 1310, 1318, 1319, 1325, 1336, 1348, 1351, 1358, 1373, 1373, 1379, 1388, 1390, 1400, 1403, 1411, 1422, 1429, 1447, 1450, 1456, 1459, 1461, 1468, 1471, 1481, 1482, 1484, 1493, 1495, 1501, 1503, 1515, 1525, 1546, 1552, 2950, 2989, 2992, 2994, 2994, 3020, 3023, 3025, 3026, 3029, 3033, 3036, 3039, 3045, 3052, 3056, 3066, 3069, 3076, 3077, 3100, 3102, 3103, 3105, 3106, 3113, 3113, 3116, 3123, 3242, 3250, 3260, 3270, 3855
Zero-point energy: 1346 kJ/mol
Entropy at 298.15 K (vibrations below 60 cm^-1 counted as 60): 730.0 J/(mol K)
Rotational constants (GHz): 0.339, 0.116, 0.104

## C[Si](C)(CCCO)[C@@H]1C[C@H](N)CNC[C@H]1C#N, C12H25N3OSi

42
C[Si](C)(CCCO)[C@@H]1C[C@H](N)CNC[C@H]1C#N C12H25N3OSi
H 0.824 1.009 -1.237
H 1.162 -2.370 2.549
H 0.129 2.826 3.756
N 2.535 -0.258 -3.013
C 0.912 2.089 3.961
H 0.412 -0.378 -4.736
H 0.464 1.156 -3.860
H 2.774 -0.565 -3.948
H -1.756 0.004 -4.314
C 1.074 -2.158 1.483
C 0.202 0.088 -3.772
H -0.392 0.414 3.945
H 0.995 -1.617 -2.761
H 1.137 1.133 1.393
C -1.734 0.136 -1.058
C -2.908 -0.741 -0.984
H -0.548 1.505 1.689
C 1.127 -0.533 -2.727
C -1.850 -1.463 1.973
N -3.833 -1.435 -0.946
H 1.689 -0.408 -0.704
N -1.209 -0.095 -3.474
H 1.048 2.023 5.044
H -0.590 -1.671 -1.120
H 2.051 -1.827 1.130
C 0.501 0.741 3.407
C 0.239 0.771 1.900
H 1.293 0.024 3.636
H -1.894 0.937 -0.328
H -2.709 1.130 -2.694
C -0.463 -0.669 -0.697
H 2.705 0.741 -2.985
H -1.075 1.700 -2.375
H 0.835 -3.097 0.980
C -1.700 0.802 -2.446
H -2.211 -2.388 1.523
H 2.399 3.321 3.680
H -1.684 -1.648 3.036
C 0.830 -0.085 -1.296
O 2.130 2.470 3.331
Si -0.262 -0.886 1.176
H -2.650 -0.727 1.884

Harmonic vibrations (cm^-1): 22, 31, 37, 53, 57, 105, 113, 119, 139, 147, 170, 180, 191, 201, 206, 215, 225, 246, 250, 277, 291, 300, 328, 359, 381, 415, 433, 470, 488, 505, 592, 615, 646, 656, 694, 718, 738, 760, 777, 785, 808, 856, 861, 867, 878, 886, 906, 909, 917, 980, 1014, 1023, 1056, 1072, 1077, 1096, 1104, 1136, 1140, 1154, 1158, 1198, 1206, 1211, 1237, 1263, 1280, 1291, 1292, 1297, 1299, 1317, 1336, 1341, 1351, 1360, 1384, 1386, 1393, 1416, 1430, 1451, 1455, 1457, 1463, 1470, 1472, 1480, 1485, 1489, 1499, 1508, 1525, 1657, 2287, 2920, 2986, 2997, 3000, 3010, 3015, 3026, 3027, 3028, 3030, 3043, 3043, 3065, 3068, 3073, 3083, 3088, 3106, 3108, 3114, 3117, 3481, 3569, 3579, 3861
Zero-point energy: 965 kJ/mol
Entropy at 298.15 K (vibrations below 60 cm^-1 counted as 60): 628.2 J/(mol K)
Rotational constants (GHz): 0.504, 0.259, 0.212

## C[Si](C)(CCCO)Oc1nc[nH]n1, C7H15N3O2Si

28
C[Si](C)(CCCO)Oc1nc[nH]n1 C7H15N3O2Si
Si -0.195 0.703 -1.122
H 2.366 -2.652 1.924
C -1.641 -0.131 -0.274
N 2.991 -2.638 -0.113
O 0.919 -0.466 -1.604
C 1.600 -1.259 -0.798
H -3.143 -0.034 1.260
O -0.861 -0.986 2.444
N 1.336 -1.391 0.536
H -0.409 0.999 2.099
N 2.601 -1.997 -1.245
H -1.373 -1.173 -0.081
H 0.111 1.880 -3.268
H -1.482 2.210 -2.581
C 0.713 1.975 -0.114
C -1.278 0.346 2.218
C 2.240 -2.272 0.926
H -1.805 0.668 3.116
C -2.208 0.474 1.017
H -0.157 -1.168 1.805
H 1.413 2.514 -0.753
H -2.450 1.532 0.878
H -1.170 0.669 -3.382
H -2.438 -0.173 -1.023
C -0.731 1.434 -2.739
H 0.023 2.703 0.316
H 3.754 -3.288 -0.145
H 1.276 1.521 0.701

Harmonic vibrations (cm^-1): 30, 55, 70, 103, 129, 154, 158, 166, 178, 200, 222, 249, 257, 262, 356, 359, 443, 504, 532, 596, 635, 660, 674, 686, 702, 720, 759, 772, 815, 826, 860, 867, 883, 891, 915, 989, 1033, 1039, 1050, 1107, 1117, 1165, 1194, 1198, 1290, 1294, 1297, 1300, 1322, 1341, 1383, 1414, 1456, 1459, 1462, 1466, 1474, 1475, 1493, 1505, 1516, 1519, 1604, 3017, 3025, 3030, 3031, 3035, 3066, 3076, 3091, 3110, 3113, 3124, 3127, 3272, 3666, 3686
Zero-point energy: 605 kJ/mol
Entropy at 298.15 K (vibrations below 60 cm^-1 counted as 60): 507.9 J/(mol K)
Rotational constants (GHz): 0.873, 0.593, 0.407